Acidities, calculated (isolated molecules, 298.15 K, ±2 kJ/mol):

[N-]=[N+]=CCC(=O)OCc1ccccc1

ion formed: atom; deprotonation enthalpy (kJ/mol)
[N-]=[N+]=C[CH-]C(=O)OCc1ccccc1: C; 1476

[N-]=[N+]=NC(=O)CC(=O)OCC(F)(F)F

[N-]=[N+]=NC(=O)[CH-]C(=O)OCC(F)(F)F: C; 1376

[N-]=[N+]=NC(=O)CC(=O)OCC=O

[N-]=[N+]=NC(=O)[CH-]C(=O)OCC=O: C; 1373
[N-]=[N+]=NC(=O)CC(=O)O[CH-]C=O: C; 1478

[N-]=[N+]=NCC(=O)OCC=O

[N-]=[N+]=N[CH-]C(=O)OCC=O: C; 1459
[N-]=[N+]=NCC(=O)O[CH-]C=O: C; 1468

[N-]=[N+]=NCC(=O)OCCl

[N-]=[N+]=N[CH-]C(=O)OCCl: C; 1453

C#CC=NOC(=O)CC1CC1

[C-]#CC=NOC(=O)CC1CC1: C; 1492
C#CC=NOC(=O)[CH-]C1CC1: C; 1509

C#CC=NOC(C)=O

[C-]#CC=NOC(C)=O: C; 1492
C#CC=NOC([CH2-])=O: C; 1517

C#CCCC(=O)ON=C

C#CC[CH-]C(=O)ON=C: C; 1516
[C-]#CCCC(=O)ON=C: C; 1556

C#CCCC(=O)ON=CCN

C#CC[CH-]C(=O)ON=CCN: C; 1510
[C-]#CCCC(=O)ON=CCN: C; 1536
C#CCCC(=O)ON=CC[NH-]: N; 1572

C=C(C)CC(=O)ON=CCN

C=C(C)[CH-]C(=O)ON=CCN: C; 1475
C=C(C)CC(=O)ON=CC[NH-]: N; 1577

C=C(C)CC(=O)ON=CO

C=C(C)CC(=O)ON=C[O-]: O; 1393
C=C(C)[CH-]C(=O)ON=CO: C; 1465

C=C(C)CC(=O)ON=COC(F)(F)F

C=C(C)[CH-]C(=O)ON=COC(F)(F)F: C; 1454